## Conformers (calculated, isolated molecules, atoms numbered as in the SMILES, hydrogens last, ±0.1 kcal/mol)

### COCOC(C)=S

conformer	shape	energy above the lowest (kcal/mol)
1	C1-O2-C3-O4 72°; O2-C3-O4-C5 179°; C3-O4-C5-C6 180°	0.00
2	C1-O2-C3-O4 -67°; O2-C3-O4-C5 -81°; C3-O4-C5-C6 177°	0.78
3	C1-O2-C3-O4 144°; O2-C3-O4-C5 -78°; C3-O4-C5-C6 176°	2.41
4	C1-O2-C3-O4 179°; O2-C3-O4-C5 179°; C3-O4-C5-C6 180°	2.97
5	C1-O2-C3-O4 -65°; O2-C3-O4-C5 -71°; C3-O4-C5-C6 -12°	5.14

15
COCOC(C)=S conformer 1, 0.00 kcal/mol
C 1.33 -2.01 0.68
O 1.04 -0.93 1.55
C 0.88 0.26 0.89
O -0.36 0.21 0.17
C -0.72 1.28 -0.53
C -2.03 1.04 -1.22
S 0.13 2.67 -0.62
H 1.55 -2.87 1.31
H 2.21 -1.78 0.07
H 0.49 -2.24 0.04
H 1.68 0.46 0.17
H 0.82 1.06 1.63
H -2.37 1.94 -1.70
H -1.90 0.25 -1.96
H -2.76 0.69 -0.49

15
COCOC(C)=S conformer 2, 0.78 kcal/mol
C 2.19 -0.72 0.48
O 1.76 0.53 -0.02
C 0.67 1.04 0.65
O -0.51 0.25 0.44
C -1.21 0.42 -0.69
C -2.35 -0.55 -0.71
S -0.90 1.51 -1.86
H 3.09 -0.99 -0.06
H 1.43 -1.49 0.32
H 2.41 -0.65 1.55
H 0.50 2.04 0.28
H 0.81 1.00 1.73
H -2.95 -0.42 -1.61
H -1.96 -1.56 -0.67
H -2.97 -0.40 0.17

15
COCOC(C)=S conformer 3, 2.41 kcal/mol
C 0.46 1.99 -1.57
O -0.21 1.53 -0.40
C -0.95 0.38 -0.62
O -0.87 -0.43 0.55
C 0.24 -1.15 0.76
C 0.14 -1.84 2.08
S 1.51 -1.27 -0.26
H -0.25 2.30 -2.34
H 1.11 1.20 -1.96
H 1.06 2.84 -1.27
H -2.01 0.60 -0.72
H -0.57 -0.18 -1.47
H -0.80 -2.37 2.14
H 0.97 -2.52 2.22
H 0.15 -1.09 2.87

15
COCOC(C)=S conformer 4, 2.97 kcal/mol
C -2.13 -0.89 1.78
O -0.83 -0.43 1.49
C -0.67 -0.24 0.13
O 0.66 0.22 0.00
C 1.11 0.48 -1.22
C 2.53 0.97 -1.15
S 0.25 0.30 -2.60
H -2.88 -0.15 1.49
H -2.34 -1.83 1.27
H -2.18 -1.05 2.85
H -1.36 0.51 -0.27
H -0.78 -1.18 -0.43
H 2.56 1.89 -0.56
H 3.14 0.23 -0.64
H 2.91 1.15 -2.15

### COc1ccc(CC(=S)OCBr)cc1

conformer	shape	energy above the lowest (kcal/mol)
1	C1-O2-C3-C4 1°; C5-C6-C7-C8 -93°; C6-C7-C8-S9 -101°; C7-C8-O10-C11 -173°; C8-O10-C11-Br12 83°	0.00
2	C1-O2-C3-C4 3°; C5-C6-C7-C8 -84°; C6-C7-C8-S9 -97°; C7-C8-O10-C11 -172°; C8-O10-C11-Br12 84°	0.05
3	C1-O2-C3-C4 0°; C5-C6-C7-C8 94°; C6-C7-C8-S9 -92°; C7-C8-O10-C11 -173°; C8-O10-C11-Br12 84°	0.06
4	C1-O2-C3-C4 -180°; C5-C6-C7-C8 -91°; C6-C7-C8-S9 -104°; C7-C8-O10-C11 -177°; C8-O10-C11-Br12 -85°	0.09
5	C1-O2-C3-C4 1°; C5-C6-C7-C8 -96°; C6-C7-C8-S9 -102°; C7-C8-O10-C11 -177°; C8-O10-C11-Br12 -85°	0.14

### COc1ccc(CC(=S)OCC(F)(F)F)cc1

conformer	shape	energy above the lowest (kcal/mol)
1	C1-O2-C3-C4 180°; C5-C6-C7-C8 87°; C6-C7-C8-S9 -100°; C7-C8-O10-C11 -176°; C8-O10-C11-C12 178°	0.00
2	C1-O2-C3-C4 0°; C5-C6-C7-C8 -87°; C6-C7-C8-S9 -100°; C7-C8-O10-C11 -177°; C8-O10-C11-C12 179°	0.01
3	C1-O2-C3-C4 -180°; C5-C6-C7-C8 -84°; C6-C7-C8-S9 -99°; C7-C8-O10-C11 -176°; C8-O10-C11-C12 180°	0.02
4	C1-O2-C3-C4 179°; C5-C6-C7-C8 -90°; C6-C7-C8-S9 -100°; C7-C8-O10-C11 -176°; C8-O10-C11-C12 -180°	0.03

### COc1ccc(CC(=S)OCCN)cc1

conformer	shape	energy above the lowest (kcal/mol)
1	C1-O2-C3-C4 0°; C5-C6-C7-C8 95°; C6-C7-C8-S9 108°; C7-C8-O10-C11 168°; C8-O10-C11-C12 -82°	0.00
2	C1-O2-C3-C4 -179°; C5-C6-C7-C8 -88°; C6-C7-C8-S9 -105°; C7-C8-O10-C11 -171°; C8-O10-C11-C12 85°	0.05
3	C1-O2-C3-C4 0°; C5-C6-C7-C8 -81°; C6-C7-C8-S9 110°; C7-C8-O10-C11 174°; C8-O10-C11-C12 -170°	0.22
4	C1-O2-C3-C4 178°; C5-C6-C7-C8 -79°; C6-C7-C8-S9 106°; C7-C8-O10-C11 168°; C8-O10-C11-C12 -83°	0.48
5	C1-O2-C3-C4 0°; C5-C6-C7-C8 -96°; C6-C7-C8-S9 -103°; C7-C8-O10-C11 -177°; C8-O10-C11-C12 -91°	1.74

### COc1ccc(CC(=S)OCc2ccco2)cc1

conformer	shape	energy above the lowest (kcal/mol)
1	C1-O2-C3-C4 1°; C5-C6-C7-C8 -91°; C6-C7-C8-S9 -99°; C7-C8-O10-C11 -176°; C8-O10-C11-C12 178°	0.00
2	C1-O2-C3-C4 -178°; C5-C6-C7-C8 95°; C6-C7-C8-S9 -96°; C7-C8-O10-C11 -173°; C8-O10-C11-C12 -180°	0.11
3	C1-O2-C3-C4 179°; C5-C6-C7-C8 -96°; C6-C7-C8-S9 101°; C7-C8-O10-C11 174°; C8-O10-C11-C12 -175°	0.13
4	C1-O2-C3-C4 1°; C5-C6-C7-C8 -89°; C6-C7-C8-S9 100°; C7-C8-O10-C11 179°; C8-O10-C11-C12 88°	0.16
5	C1-O2-C3-C4 0°; C5-C6-C7-C8 -89°; C6-C7-C8-S9 -102°; C7-C8-O10-C11 -178°; C8-O10-C11-C12 -89°	0.24

### COc1ccc(COC(=S)CB(O)O)cc1

conformer	shape	energy above the lowest (kcal/mol)
1	C1-O2-C3-C4 180°; C5-C6-C7-O8 -65°; C6-C7-O8-C9 -86°; C7-O8-C9-S10 -3°; O8-C9-C11-B12 121°	0.00
2	C1-O2-C3-C4 180°; C5-C6-C7-O8 71°; C6-C7-O8-C9 89°; C7-O8-C9-S10 6°; O8-C9-C11-B12 72°	0.75
3	C1-O2-C3-C4 2°; C5-C6-C7-O8 -48°; C6-C7-O8-C9 -76°; C7-O8-C9-S10 -6°; O8-C9-C11-B12 -99°	2.90
4	C1-O2-C3-C4 0°; C5-C6-C7-O8 -115°; C6-C7-O8-C9 84°; C7-O8-C9-S10 5°; O8-C9-C11-B12 -63°	3.82